## Calculated bonds broken and formed (gas phase, 298.15 K, bond dissociation enthalpies in kJ/mol, machine-learned potential, ±2 kJ/mol)

N#CC1CCN(Cl)C1 + ClCl (chlorine) → N#CC1CN(Cl)CC1Cl + Cl (hydrogen chloride): ΔH -111 kJ/mol
  broken: C-H in N#CC1CCN(Cl)C1 416, Cl-Cl in ClCl (chlorine) 242
  formed: C-Cl in N#CC1CN(Cl)CC1Cl 338, H-Cl in Cl (hydrogen chloride) 431